Conformers (calculated, isolated molecules, atoms numbered as in the SMILES, hydrogens last, machine-learned potential, ±0.004 eV)

**CCOC(F)(F)[C@@](C)(Oc1ccc(OC(F)(F)F)nn1)S(N)(=O)=O**

| conformer | shape | energy above the lowest (eV) |
| --- | --- | --- |
| 1 | C1-C2-O3-C4 172°; C2-O3-C4-F5 43°; O3-C4-C7-C8 48°; C4-C7-O9-C10 178°; C7-O9-C10-C11 -178°; hydrogen bond N22-H···N20 2.11 Å | 0.000 |
| 2 | C1-C2-O3-C4 68°; C2-O3-C4-F5 -92°; O3-C4-C7-C8 48°; C4-C7-O9-C10 177°; C7-O9-C10-C11 -178°; hydrogen bond N22-H···N20 2.13 Å | 0.043 |
| 3 | C1-C2-O3-C4 -68°; C2-O3-C4-F5 85°; O3-C4-C7-C8 174°; C4-C7-O9-C10 176°; C7-O9-C10-C11 179°; hydrogen bond N22-H···N20 2.29 Å | 0.085 |
| 4 | C1-C2-O3-C4 -101°; C2-O3-C4-F5 46°; O3-C4-C7-C8 50°; C4-C7-O9-C10 176°; C7-O9-C10-C11 -179°; hydrogen bond N22-H···N20 2.28 Å | 0.129 |
| 5 | C1-C2-O3-C4 -108°; C2-O3-C4-F5 -61°; O3-C4-C7-C8 -50°; C4-C7-O9-C10 78°; C7-O9-C10-C11 -178°; hydrogen bond N22-H···N20 2.19 Å | 0.225 |

**CCOC(F)(F)C[P@@](C)[C@@H]1CN1**

| conformer | shape | energy above the lowest (eV) |
| --- | --- | --- |
| 1 | C1-C2-O3-C4 173°; C2-O3-C4-F5 -61°; O3-C4-C7-P8 52°; C4-C7-P8-C9 168°; C7-P8-C10-C11 162° | 0.000 |
| 2 | C1-C2-O3-C4 177°; C2-O3-C4-F5 57°; O3-C4-C7-P8 62°; C4-C7-P8-C9 86°; C7-P8-C10-C11 158° | 0.023 |
| 3 | C1-C2-O3-C4 -108°; C2-O3-C4-F5 52°; O3-C4-C7-P8 -57°; C4-C7-P8-C9 90°; C7-P8-C10-C11 158° | 0.033 |
| 4 | C1-C2-O3-C4 177°; C2-O3-C4-F5 58°; O3-C4-C7-P8 -53°; C4-C7-P8-C9 -32°; C7-P8-C10-C11 157° | 0.033 |
| 5 | C1-C2-O3-C4 107°; C2-O3-C4-F5 61°; O3-C4-C7-P8 54°; C4-C7-P8-C9 169°; C7-P8-C10-C11 165° | 0.039 |

**CCOC(F)(F)C[P@@](C)[C@H]1CN1**

| conformer | shape | energy above the lowest (eV) |
| --- | --- | --- |
| 1 | C1-C2-O3-C4 177°; C2-O3-C4-F5 56°; O3-C4-C7-P8 -52°; C4-C7-P8-C9 -175°; C7-P8-C10-C11 104° | 0.000 |
| 2 | C1-C2-O3-C4 175°; C2-O3-C4-F5 56°; O3-C4-C7-P8 -179°; C4-C7-P8-C9 83°; C7-P8-C10-C11 96° | 0.010 |
| 3 | C1-C2-O3-C4 107°; C2-O3-C4-F5 60°; O3-C4-C7-P8 -56°; C4-C7-P8-C9 89°; C7-P8-C10-C11 95° | 0.013 |
| 4 | C1-C2-O3-C4 172°; C2-O3-C4-F5 55°; O3-C4-C7-P8 -169°; C4-C7-P8-C9 -38°; C7-P8-C10-C11 87° | 0.028 |
| 5 | C1-C2-O3-C4 106°; C2-O3-C4-F5 60°; O3-C4-C7-P8 -57°; C4-C7-P8-C9 180°; C7-P8-C10-C11 104° | 0.034 |

**CCOC(F)(F)NC(=O)Oc1snnc1F**

| conformer | shape | energy above the lowest (eV) |
| --- | --- | --- |
| 1 | C1-C2-O3-C4 -175°; C2-O3-C4-F5 -56°; O3-C4-N7-C8 -180°; C4-N7-C8-O9 3°; N7-C8-O10-C11 -179° | 0.000 |
| 2 | C1-C2-O3-C4 -173°; C2-O3-C4-F5 -56°; O3-C4-N7-C8 -178°; C4-N7-C8-O9 178°; N7-C8-O10-C11 179° | 0.027 |
| 3 | C1-C2-O3-C4 -174°; C2-O3-C4-F5 -48°; O3-C4-N7-C8 60°; C4-N7-C8-O9 -178°; N7-C8-O10-C11 -179° | 0.043 |
| 4 | C1-C2-O3-C4 -176°; C2-O3-C4-F5 -57°; O3-C4-N7-C8 179°; C4-N7-C8-O9 3°; N7-C8-O10-C11 179° | 0.147 |
| 5 | C1-C2-O3-C4 -179°; C2-O3-C4-F5 -58°; O3-C4-N7-C8 179°; C4-N7-C8-O9 -177°; N7-C8-O10-C11 177° | 0.163 |

**CCOC(F)(F)c1cc(N)cnc1CO**

| conformer | shape | energy above the lowest (eV) |
| --- | --- | --- |
| 1 | C1-C2-O3-C4 175°; C2-O3-C4-F5 -61°; O3-C4-C7-C8 128°; C8-C9-N10-H22 -159°; N12-C13-C14-O15 14°; hydrogen bond O15-H···N12 1.97 Å | 0.000 |
| 2 | C1-C2-O3-C4 173°; C2-O3-C4-F5 55°; O3-C4-C7-C8 -11°; C8-C9-N10-H22 -28°; N12-C13-C14-O15 -14°; hydrogen bond O15-H···N12 1.97 Å | 0.012 |
| 3 | C1-C2-O3-C4 118°; C2-O3-C4-F5 -57°; O3-C4-C7-C8 129°; C8-C9-N10-H22 28°; N12-C13-C14-O15 15°; hydrogen bond O15-H···N12 1.98 Å | 0.036 |
| 4 | C1-C2-O3-C4 -108°; C2-O3-C4-F5 53°; O3-C4-C7-C8 -9°; C8-C9-N10-H22 160°; N12-C13-C14-O15 -15°; hydrogen bond O15-H···N12 1.98 Å | 0.044 |
| 5 | C1-C2-O3-C4 104°; C2-O3-C4-F5 -56°; O3-C4-C7-C8 110°; C8-C9-N10-H22 -28°; N12-C13-C14-O15 -14°; hydrogen bond O15-H···N12 1.98 Å | 0.046 |

**CCOC(F)(F)c1cn[nH]n1**

| conformer | shape | energy above the lowest (eV) |
| --- | --- | --- |
| 1 | C1-C2-O3-C4 180°; C2-O3-C4-F5 -58°; O3-C4-C7-C8 0° | 0.000 |
| 2 | C1-C2-O3-C4 169°; C2-O3-C4-F5 -64°; O3-C4-C7-C8 122° | 0.020 |
| 3 | C1-C2-O3-C4 -103°; C2-O3-C4-F5 -61°; O3-C4-C7-C8 -1° | 0.034 |
| 4 | C1-C2-O3-C4 -105°; C2-O3-C4-F5 -65°; O3-C4-C7-C8 124° | 0.048 |
| 5 | C1-C2-O3-C4 111°; C2-O3-C4-F5 -57°; O3-C4-C7-C8 126° | 0.056 |